Enthalpies of homolysis, computed (gas phase, 298.15 K, ±0.5 kcal/mol)

CCC1CCC(S)CC1C1CC1

bond: radicals formed | enthalpy of homolysis (kcal/mol)
C-H: CCC1CCC(S)CC1C1[CH]C1 + hydrogen atom, [H] | 108.7
C-H: CCC1CCC(S)CC1[C]1CC1 + hydrogen atom, [H] | 105.8
C-H: [CH2]CC1CCC(S)CC1C1CC1 + hydrogen atom, [H] | 100.8
C-H: CCC1CCC(S)[CH]C1C1CC1 + hydrogen atom, [H] | 99.7
C-H: CCC1[CH]CC(S)CC1C1CC1 + hydrogen atom, [H] | 98.6
C-H: CCC1C[CH]C(S)CC1C1CC1 + hydrogen atom, [H] | 98.5
C-H: C[CH]C1CCC(S)CC1C1CC1 + hydrogen atom, [H] | 98.5
C-H: CC[C]1CCC(S)CC1C1CC1 + hydrogen atom, [H] | 97.5
C-C: CCC1[CH]CC(S)CC1 + [CH]1CC1 | 97.1
C-H: CCC1CCC(S)C[C]1C1CC1 + hydrogen atom, [H] | 96.1
C-H: CCC1CC[C](S)CC1C1CC1 + hydrogen atom, [H] | 93.2
C-C: methyl radical, [CH3] + [CH2]C1CCC(S)CC1C1CC1 | 89.0
S-H: CCC1CCC([S])CC1C1CC1 + hydrogen atom, [H] | 87.6
C-C: ethyl radical, [CH2]C + SC1CC[CH]C(C2CC2)C1 | 87.1
C-S: CCC1CC[CH]CC1C1CC1 + sulfanyl radical, [SH] | 75.2

CC(=O)C(F)F

C-F: CC(=O)[CH]F + fluorine atom, [F] | 108.2
C-H: [CH2]C(=O)C(F)F + hydrogen atom, [H] | 96.0
C-H: CC(=O)[C](F)F + hydrogen atom, [H] | 94.6
C-C: methyl radical, [CH3] + O=[C]C(F)F | 88.5
C-C: acetyl radical, C[C]=O + F[CH]F | 82.4